Reaction energies, calculated (gas phase, 298.15 K, from a machine-learned potential, ±0.7 kcal/mol)

reaction	reaction enthalpy (kcal/mol)	Gibbs energy of reaction (kcal/mol)
C=Cc1cc(CC)n[nH]1 + BrBr (bromine) = CCc1cc(C(Br)CBr)[nH]n1	-24.9	-13.3
C=Cc1cc(CC)n[nH]1 + ClCl (chlorine) = C=Cc1[nH]nc(CC)c1Cl + Cl (hydrogen chloride)	-27.8	-27.3
O=Cc1ncccc1Cl + C (methane) = C=O (formaldehyde) + Cc1ncccc1Cl	5.7	4.4
O=Cc1ncccc1Cl + ClCl (chlorine) = O=Cc1nc(Cl)ccc1Cl + Cl (hydrogen chloride)	-29.5	-29.1
CSCC#CCS + [H][H] (hydrogen) = CSCC=CCS	-42.8	-33.4
CSCC#CCS + C (methane) = C#CCS + CCSC	6.2	4.5
CC(NC(=O)c1ccccc1)C1CC1 + C (methane) = CC (ethane) + O=C(NCC1CC1)c1ccccc1	5.9	4.9
CC(NC(=O)c1ccccc1)C1CC1 + O (water) = CC(N)C1CC1 + O=C(O)c1ccccc1 (benzoic acid)	5.2	3.6
CN(C)c1ccnc(S)c1 + O[N+](=O)[O-] (nitric acid) = CN(C)c1ccnc(S)c1[N+](=O)[O-] + O (water)	-22.0	-19.4
CN(C)c1ccnc(S)c1 + ClCl (chlorine) = CN(C)c1ccnc(S)c1Cl + Cl (hydrogen chloride)	-24.9	-23.3
CC(=O)NCC=NCNC(C)=O + C (methane) = CC (ethane) + CC(=O)NCC=NCNC=O	9.2	8.9
CC(=O)NCC=NCNC(C)=O + [H][H] (hydrogen) = CC(=O)NCCNCNC(C)=O	-22.0	-12.2